Conformers of CNc1ccccc1CC[C@H]1CCCCN1C[C@H](O)S, computed (isolated molecules, atoms numbered as in the SMILES, hydrogens last, ±0.004 eV)

conformer: shape | ΔE (eV)
1: C1-N2-C3-C4 20°; C7-C8-C9-C10 93°; C8-C9-C10-C11 173°; C9-C10-C11-C12 169°; C15-N16-C17-C18 -84°; C10 on C11 equatorial; C17 on N16 axial; hydrogen bond N2-H···O19 2.22 Å; hydrogen bond O19-H···N16 2.03 Å | 0.000
2: C1-N2-C3-C4 -17°; C7-C8-C9-C10 -105°; C8-C9-C10-C11 175°; C9-C10-C11-C12 163°; C15-N16-C17-C18 -122°; C10 on C11 equatorial; C17 on N16 axial | 0.278
3: C1-N2-C3-C4 16°; C7-C8-C9-C10 104°; C8-C9-C10-C11 167°; C9-C10-C11-C12 61°; C15-N16-C17-C18 107°; C10 on C11 axial; C17 on N16 axial; hydrogen bond O19-H···N16 2.05 Å | 0.285
4: C1-N2-C3-C4 16°; C7-C8-C9-C10 -107°; C8-C9-C10-C11 95°; C9-C10-C11-C12 -178°; C15-N16-C17-C18 157°; C10 on C11 axial; C17 on N16 axial | 0.397
5: C1-N2-C3-C4 15°; C7-C8-C9-C10 -98°; C8-C9-C10-C11 180°; C9-C10-C11-C12 167°; C15-N16-C17-C18 81°; hydrogen bond O19-H···N16 1.99 Å | 0.420